# Calculated electron affinities of radicals (gas phase, 298.15 K, ±3 kJ/mol)

{"radical": "[CH2]C(=O)Nc1nnoc1[Si](C)(CSCBr)CC(C)(C)C", "anion": "[CH2-]C(=O)Nc1nnoc1[Si](C)(CSCBr)CC(C)(C)C", "electron_affinity_kj_per_mol": 273.9}